A distorted molecule: calculated positions (Å) and forces (kcal/mol/Å, ±0.2); atoms in the order of the SMILES, hydrogens last

## CC(C)C=[N+]=[N-]

Energy above the relaxed shape: 8.6 kcal/mol

14
positions, forces
C 0.853 0.044 1.085 79.0 -17.0 -56.5
C 0.357 0.114 -0.384 8.6 3.1 5.3
C 0.108 -1.293 -0.961 -32.1 13.8 29.1
C -0.889 0.949 -0.408 -6.7 -13.8 -89.2
N -1.423 1.441 0.608 -20.2 27.3 73.5
N -1.838 1.881 1.589 1.8 -4.9 -13.7
H 0.250 -0.501 1.724 -39.5 -15.3 27.2
H 1.144 1.008 1.467 -4.3 6.8 5.8
H 1.808 -0.590 1.057 -23.7 22.0 1.4
H 1.126 0.605 -1.048 -13.4 -7.5 19.6
H -0.323 -1.248 -1.950 0.8 0.2 -7.4
H -0.625 -1.812 -0.304 9.8 5.4 -10.1
H 1.006 -1.857 -0.954 20.2 -12.2 -4.1
H -1.493 1.144 -1.332 19.9 -7.8 19.1